Bond strengths (calculated, isolated molecules, 298.15 K, ±2 kJ/mol):

**CC(C)c1cocn1**

| bond | radicals formed | bond dissociation enthalpy (kJ/mol) |
| --- | --- | --- |
| C-H | CC(C)c1[c]ocn1 + [H] | 508.1 |
| C-H | CC(C)c1co[c]n1 + [H] | 495.0 |
| C-C | C[CH]C + [c]1cocn1 | 458.2 |
| C-H | [CH2]C(C)c1cocn1 + [H] | 429.5 |
| C-H | C[C](C)c1cocn1 + [H] | 362.0 |
| C-C | [CH3] + C[CH]c1cocn1 | 326.8 |

**CC(C)c1nc(C(=O)O)co1**

| bond | radicals formed | bond dissociation enthalpy (kJ/mol) |
| --- | --- | --- |
| C-H | CC(C)c1nc(C(=O)O)[c]o1 + [H] | 513.9 |
| C-C | C[CH]C + O=C(O)c1co[c]n1 | 473.0 |
| C-C | CC(C)c1n[c]co1 + O=[C]O | 468.4 |
| O-H | CC(C)c1nc(C([O])=O)co1 + [H] | 463.7 |
| C-O | CC(C)c1nc([C]=O)co1 + [OH] | 461.0 |
| C-H | [CH2]C(C)c1nc(C(=O)O)co1 + [H] | 430.3 |
| C-H | C[C](C)c1nc(C(=O)O)co1 + [H] | 353.6 |
| C-C | [CH3] + C[CH]c1nc(C(=O)O)co1 | 321.1 |

**CC(C)c1nc(C(N)=O)co1**

| bond | radicals formed | bond dissociation enthalpy (kJ/mol) |
| --- | --- | --- |
| C-H | CC(C)c1nc(C(N)=O)[c]o1 + [H] | 512.8 |
| N-H | CC(C)c1nc(C([NH])=O)co1 + [H] | 485.1 |
| C-C | C[CH]C + NC(=O)c1co[c]n1 | 469.1 |
| C-C | CC(C)c1n[c]co1 + N[C]=O | 462.0 |
| C-N | CC(C)c1nc([C]=O)co1 + [NH2] | 432.8 |
| C-H | [CH2]C(C)c1nc(C(N)=O)co1 + [H] | 429.8 |
| C-H | C[C](C)c1nc(C(N)=O)co1 + [H] | 354.5 |
| C-C | [CH3] + C[CH]c1nc(C(N)=O)co1 | 321.2 |

**CC(C)c1nc(C2CC2)co1**

| bond | radicals formed | bond dissociation enthalpy (kJ/mol) |
| --- | --- | --- |
| C-H | CC(C)c1nc(C2CC2)[c]o1 + [H] | 507.3 |
| C-C | CC(C)c1n[c]co1 + [CH]1CC1 | 506.4 |
| C-C | C[CH]C + [c]1nc(C2CC2)co1 | 463.6 |
| C-H | CC(C)c1nc(C2[CH]C2)co1 + [H] | 455.5 |
| C-H | [CH2]C(C)c1nc(C2CC2)co1 + [H] | 429.8 |
| C-H | CC(C)c1nc([C]2CC2)co1 + [H] | 422.6 |
| C-H | C[C](C)c1nc(C2CC2)co1 + [H] | 352.0 |
| C-C | [CH3] + C[CH]c1nc(C2CC2)co1 | 317.8 |

**CC(C)c1nc(F)co1**

| bond | radicals formed | bond dissociation enthalpy (kJ/mol) |
| --- | --- | --- |
| C-F | CC(C)c1n[c]co1 + [F] | 540.2 |
| C-H | CC(C)c1nc(F)[c]o1 + [H] | 515.5 |
| C-C | C[CH]C + Fc1co[c]n1 | 468.9 |
| C-H | [CH2]C(C)c1nc(F)co1 + [H] | 429.9 |
| C-H | C[C](C)c1nc(F)co1 + [H] | 347.7 |
| C-C | [CH3] + C[CH]c1nc(F)co1 | 315.8 |

**CC(C)c1nc(N(C)C)co1**

| bond | radicals formed | bond dissociation enthalpy (kJ/mol) |
| --- | --- | --- |
| C-H | CC(C)c1nc(N(C)C)[c]o1 + [H] | 471.1 |
| C-C | C[CH]C + CN(C)c1co[c]n1 | 462.9 |
| C-N | CC(C)c1n[c]co1 + C[N]C | 431.6 |
| C-H | [CH2]C(C)c1nc(N(C)C)co1 + [H] | 428.8 |
| C-H | [CH2]N(C)c1coc(C(C)C)n1 + [H] | 387.0 |
| C-H | C[C](C)c1nc(N(C)C)co1 + [H] | 348.7 |
| C-C | [CH3] + C[CH]c1nc(N(C)C)co1 | 313.8 |
| C-N | C[N]c1coc(C(C)C)n1 + [CH3] | 287.2 |